Geometry, calculated (isolated molecules, Å, at the energy minimum)

NCCCOO, C3H9NO2

15
NCCCOO
H 0.41 0.57 1.54
C 0.64 -0.86 -0.04
C -0.81 -1.34 -0.06
H -1.35 1.15 -0.30
H 1.98 0.60 0.75
C 0.91 0.50 0.57
O -2.13 0.55 -0.17
H 1.22 -1.60 0.51
H 1.02 -0.88 -1.07
H 0.83 1.55 -1.19
H -1.23 -1.35 0.95
H 0.62 2.49 0.13
H -0.84 -2.35 -0.46
N 0.40 1.59 -0.27
O -1.67 -0.61 -0.91

Rotational constants (GHz): 4.728, 3.032, 2.100

NCCNC(=O)CC(F)(F)F, C5H9F3N2O

20
NCCNC(=O)CC(F)(F)F
C -0.09 1.54 -0.78
H 0.77 2.16 -1.05
C 0.10 0.56 1.45
H -0.80 2.18 -0.26
F 0.52 -2.35 0.59
N 0.25 0.01 -2.64
O -0.34 1.54 2.01
H -1.02 1.75 -2.70
C -0.70 0.94 -2.03
F 0.25 -2.96 2.64
H 0.65 -0.36 -0.31
H -0.19 -0.56 -3.34
H 1.60 -0.74 2.29
H 1.00 0.52 -3.10
F -1.34 -1.95 1.59
N 0.30 0.48 0.12
H -1.59 0.37 -1.76
C -0.02 -1.98 1.76
H 0.14 -0.51 3.27
C 0.51 -0.66 2.26

Rotational constants (GHz): 1.615, 0.671, 0.536

C1=C[C@H](C2CC2)CO1, C7H10O

18
C1=C[C@H](C2CC2)CO1
H 0.29 1.26 0.96
H 0.69 -0.48 -2.47
C 0.55 0.26 -1.69
C -1.54 1.05 -1.70
C -1.59 0.11 -0.75
H 1.89 -1.39 1.04
H -2.33 1.66 -2.11
C 1.48 -0.51 1.53
O -0.31 1.30 -2.21
H -2.46 -0.19 -0.21
C -0.17 -0.34 -0.47
H -0.07 -1.43 -0.48
H -0.13 -0.10 3.01
H 2.20 0.09 2.07
C 0.09 -0.63 2.09
C 0.33 0.18 0.85
H 1.51 0.72 -1.43
H -0.42 -1.57 1.97

Rotational constants (GHz): 5.056, 1.399, 1.210

O=C(F)/C=C\[C@H](O)c1ccc([N+](=O)[O-])cc1, C10H8FNO4

24
O=C(F)/C=C\[C@H](O)c1ccc([N+](=O)[O-])cc1
H 0.17 3.91 0.81
H 1.73 2.12 1.13
F -2.23 4.01 1.18
H 2.37 -0.52 0.16
H -2.08 -1.74 -1.62
C 0.04 -1.87 -1.86
C -1.12 -1.46 -1.22
H -1.89 -0.35 0.44
N -0.07 -2.69 -3.07
C -1.00 -0.69 -0.07
C 1.40 -0.77 -0.24
H 2.18 -1.89 -1.91
O -1.19 -2.98 -3.46
H 1.32 -0.78 2.78
O 1.48 0.12 2.48
H -0.56 0.47 2.23
C 0.67 1.93 1.28
C -0.19 2.94 1.10
O 0.97 -3.04 -3.62
C -1.64 2.81 1.27
O -2.29 1.84 1.47
C 1.31 -1.54 -1.39
C 0.25 -0.34 0.43
C 0.37 0.51 1.67

Rotational constants (GHz): 0.991, 0.256, 0.222